## Electron affinities of radicals (calculated, isolated molecules, 298.15 K, ±0.5 kcal/mol)

radical                        anion                           electron affinity (kcal/mol)
[CH2]S(=O)(=O)Oc1ccc(N(C)C)o1  [CH2-]S(=O)(=O)Oc1ccc(N(C)C)o1  65.5
C[Si](C)(c1nnns1)C([O])S       C[Si](C)(c1nnns1)C([O-])S       70.3
C[Si](C)(c1nnns1)C(O)[S]       C[Si](C)(c1nnns1)C(O)[S-]       68.9